Enthalpies of isomers, calculated (isolated molecules, 298.15 K, ±0.2 kcal/mol)

C11H22O:

isomer: ΔH relative to the lowest isomer listed (kcal/mol)
CC[C@H]1CCC[C@]1(O)C(C)(C)C: 0.0
CC[C@H]1CCC[C@@]1(O)C(C)(C)C: 3.5

C11H21ClO2Si:

CC(C)C[Si](C)(C)[C@@H]1[C@@H](C=O)CO[C@H]1Cl: 0.0
CC(C)C[Si](C)(C)[C@H]1[C@H](C=O)CO[C@H]1Cl: 0.2
CC(C)C[Si](C)(C)[C@H]1[C@@H](C=O)CO[C@@H]1Cl: 1.5
CC(C)C[Si](C)(C)[C@H]1[C@@H](C=O)CO[C@H]1Cl: 2.0